Geometry (calculated, isolated molecules, Å, at the energy minimum)

ON[C@]1(S)CCCCOC1, C6H13NO2S

Rotational constants (GHz): 1.810, 0.861, 0.786

23
ON[C@]1(S)CCCCOC1 C6H13NO2S
C 0.180 0.273 1.421
H -1.241 0.839 -0.983
H 0.107 -2.960 1.084
H 0.595 -1.588 -1.233
H -1.118 -2.127 2.047
C -1.228 -1.725 -0.071
C 0.597 0.887 0.080
H 2.558 1.391 -1.090
H -0.878 -1.336 -2.151
H -0.898 0.400 1.555
H -1.676 -2.667 -0.392
H -2.062 -1.054 0.149
O 0.834 3.017 -0.918
C -0.436 -2.023 1.197
S 2.374 0.451 -0.154
C -0.391 -1.122 -1.199
C -0.246 0.394 -1.090
O 0.572 -1.073 1.509
H 0.687 0.809 2.226
H 1.049 2.633 0.965
H 0.038 3.472 -1.201
H 0.188 0.789 -2.007
N 0.393 2.319 0.255

ON[C@]12C[C@H](F)[C@@]1(S)CN[C@H]2Cl, C6H10ClFN2OS

Rotational constants (GHz): 0.948, 0.680, 0.542

22
ON[C@]12C[C@H](F)[C@@]1(S)CN[C@H]2Cl C6H10ClFN2OS
H -0.759 -1.363 1.837
C -0.536 -0.457 0.081
H 1.513 1.542 -1.282
O -1.451 0.438 2.052
H 1.432 -0.674 -1.842
C 0.971 1.486 -0.332
H -2.253 0.758 -0.562
N -0.450 1.798 -0.476
H -0.666 2.597 -1.053
N -1.325 -0.751 1.253
Cl -1.186 0.225 -2.586
H -2.400 0.516 2.169
F 2.416 -1.826 -0.533
C -0.038 -1.745 -0.596
H 0.080 -2.525 0.157
C 1.310 -1.068 -0.835
H -0.586 -2.122 -1.452
H 1.432 2.174 0.372
C 0.955 0.047 0.183
S 1.766 -0.262 1.759
H 0.968 0.567 2.445
C -1.194 0.645 -0.760

ON[C@]12CC[C@H](O)[C@H]1[C@@H](SCC1CCCCC1)OCO2, C14H25NO4S

Rotational constants (GHz): 0.652, 0.171, 0.155

45
ON[C@]12CC[C@H](O)[C@H]1[C@@H](SCC1CCCCC1)OCO2 C14H25NO4S
H -1.591 -4.246 1.482
C -0.576 -1.950 0.733
H 1.567 5.104 -0.533
C 1.044 3.120 -1.178
H -0.938 0.100 1.260
C 0.424 2.465 1.165
O -2.664 -2.903 -0.173
H -4.145 -1.581 -0.436
C -1.137 1.909 -0.772
H -2.719 -1.319 -1.493
C 1.427 3.477 1.710
C -1.180 -0.571 0.441
C -3.062 -1.598 -0.492
H 1.595 -3.584 -1.022
O 1.549 -2.974 1.339
H 3.131 2.755 0.619
H -0.604 -4.049 -1.890
H 1.027 -3.785 1.348
O -1.501 -5.409 -0.066
H -1.492 2.271 -1.737
O -2.594 -0.657 0.439
H 1.807 3.142 2.676
H -0.933 -2.333 -2.069
C 2.575 3.691 0.731
C -0.503 -3.081 -1.407
H 0.647 3.461 -2.138
H 0.917 1.492 1.067
H 1.447 -1.177 0.455
H 3.275 4.431 1.123
H 2.874 4.251 -1.336
C 2.050 4.127 -0.632
H -0.407 2.341 1.865
H 1.548 2.166 -1.361
H -0.734 -5.981 -0.131
H -2.008 1.816 -0.122
H -0.638 3.837 -0.077
C 0.944 -2.712 -1.035
C 0.914 -2.124 0.399
C -1.256 -3.060 -0.081
C -0.108 2.884 -0.203
N -0.995 -4.282 0.660
S -0.526 0.223 -1.070
H 0.919 4.431 1.882
H 1.363 -1.999 -1.743
H -0.735 -2.121 1.799

ON[C@]12CC[C@H](O)[C@@H]1[C@H](SCC1CCCCC1)OCO2, C14H25NO4S

Rotational constants (GHz): 0.645, 0.168, 0.153

45
ON[C@]12CC[C@H](O)[C@@H]1[C@H](SCC1CCCCC1)OCO2 C14H25NO4S
C 2.443 0.704 2.651
H 1.337 -0.394 -0.207
H -1.296 -4.258 -0.320
H -3.592 -1.673 -2.609
H 3.319 0.354 3.184
C 1.616 2.575 1.559
C -2.570 -1.991 -2.400
H 0.147 4.597 -0.186
C -0.636 -3.664 -0.961
H -2.929 -2.286 -0.298
H -3.107 -4.060 -2.190
C -2.387 -3.462 -2.757
S -0.404 -0.223 1.387
N 0.420 2.606 2.395
H -2.351 -0.676 -0.697
H -0.260 -3.401 -3.059
C -0.811 -2.187 -0.607
O 2.691 2.052 2.314
H -1.915 -1.384 -3.032
C -0.975 -3.932 -2.424
C 0.463 2.505 -0.556
O 2.310 -0.134 1.522
O -0.905 2.486 -0.160
H 2.362 1.718 -0.166
H -1.159 1.566 -0.007
H 1.770 4.742 1.581
C -2.230 -1.734 -0.936
C 1.935 3.911 0.902
H -2.601 -3.627 -3.814
C 1.217 0.221 0.684
C -0.452 -1.957 0.856
H 1.540 0.630 3.259
H 1.534 4.292 -1.219
H -0.865 -4.995 -2.645
H 0.648 3.212 4.173
C 1.001 3.940 -0.338
H 2.983 3.908 0.605
C 1.389 1.689 0.336
H -0.370 2.874 1.816
H 0.540 2.195 -1.601
H 0.518 -2.395 1.099
O 0.554 3.676 3.339
H -0.117 -1.610 -1.233
H -1.193 -2.433 1.501
H 0.387 -3.980 -0.743

ON[C@]12CCC[C@H](Cl)[C@H]1C2, C7H12ClNO

Rotational constants (GHz): 1.591, 0.892, 0.813

22
ON[C@]12CCC[C@H](Cl)[C@H]1C2 C7H12ClNO
N -1.447 -1.783 0.355
C 0.825 -1.019 -0.485
C -0.054 1.746 0.388
C 1.767 0.053 0.054
H 2.769 -0.101 -0.347
C 1.273 1.449 -0.296
H -1.898 0.688 0.914
H -1.384 -1.992 2.239
C -1.411 0.145 -1.157
O -0.787 -2.267 1.541
Cl 0.237 1.986 2.159
H 0.968 -1.128 -1.564
H -2.447 -0.099 -1.339
C -1.069 0.653 0.222
H -0.866 0.538 -2.003
H 1.068 -1.975 -0.024
H -1.399 -2.584 -0.267
C -0.643 -0.725 -0.204
H 1.995 2.211 -0.006
H 1.834 -0.035 1.139
H -0.458 2.700 0.057
H 1.128 1.536 -1.377

ON[C@]12CCC[C@@H](Cl)[C@H]1C2, C7H12ClNO

Rotational constants (GHz): 1.987, 0.759, 0.651

22
ON[C@]12CCC[C@@H](Cl)[C@H]1C2 C7H12ClNO
C -1.580 -1.086 0.323
H 0.515 -1.299 -1.633
H -1.046 -2.036 0.388
Cl -1.197 -0.915 3.015
H 2.469 1.023 -1.248
H 2.401 -0.412 1.288
H 1.209 3.130 -0.604
C 1.432 -0.632 0.867
O 1.085 2.382 -1.191
H 1.178 -1.679 0.795
H 0.239 0.331 -2.235
C 0.923 0.267 -0.221
H -2.632 -1.296 0.510
C 0.113 -0.318 -1.369
C 0.328 0.343 1.164
N 1.832 1.343 -0.524
H -1.831 0.544 -1.052
H 0.620 1.207 1.744
C -1.372 -0.448 -1.045
C -1.074 -0.135 1.392
H -1.870 -1.037 -1.815
H -1.741 0.723 1.452